# Conformers, computed (isolated molecules, atoms numbered as in the SMILES, hydrogens last, machine-learned potential, ±0.1 kcal/mol)

## CC(C)/C(Cc1ccncc1)=N\O

conformer: shape | energy above the lowest (kcal/mol)
1: C1-C2-C4-C5 96°; C2-C4-C5-C6 -71°; C4-C5-C6-C7 -58°; C4-N12-O13-H27 -177° | 0.00
2: C1-C2-C4-C5 -91°; C2-C4-C5-C6 -81°; C4-C5-C6-C7 -47°; C4-N12-O13-H27 179° | 0.46
3: C1-C2-C4-C5 -119°; C2-C4-C5-C6 -65°; C4-C5-C6-C7 -65°; C4-N12-O13-H27 -179° | 1.13

## CC(C)C/C(=N/O)C1CCC1

1: C1-C2-C4-C5 174°; C2-C4-C5-N6 113°; C5-N6-O7-H21 179°; C4-C5-C8-C9 -9° | 0.00
2: C1-C2-C4-C5 -61°; C2-C4-C5-N6 112°; C5-N6-O7-H21 180°; C4-C5-C8-C9 -126° | 0.12
3: C1-C2-C4-C5 -173°; C2-C4-C5-N6 -104°; C5-N6-O7-H21 178°; C4-C5-C8-C9 -95° | 0.24
4: C1-C2-C4-C5 164°; C2-C4-C5-N6 -4°; C5-N6-O7-H21 179°; C4-C5-C8-C9 -2° | 1.29
5: C1-C2-C4-C5 62°; C2-C4-C5-N6 -114°; C5-N6-O7-H21 180°; C4-C5-C8-C9 -122° | 1.30

## CC(C)C/C(=N\O)N(C)C

1: C1-C2-C4-C5 176°; C2-C4-C5-N6 113°; C5-N6-O7-H20 179°; C4-C5-N8-C9 -43° | 0.00
2: C1-C2-C4-C5 173°; C2-C4-C5-N6 -70°; C5-N6-O7-H20 -176°; C4-C5-N8-C9 -47° | 0.76
3: C1-C2-C4-C5 -68°; C2-C4-C5-N6 -84°; C5-N6-O7-H20 -178°; C4-C5-N8-C9 179° | 0.87
4: C1-C2-C4-C5 51°; C2-C4-C5-N6 -101°; C5-N6-O7-H20 -178°; C4-C5-N8-C9 46° | 1.58

## CC(C)C/C(=N/O)[Si](C)(C)C

1: C1-C2-C4-C5 68°; C2-C4-C5-N6 -104°; C5-N6-O7-H21 180°; C4-C5-Si8-C9 10° | 0.00
2: C1-C2-C4-C5 -60°; C2-C4-C5-N6 -77°; C5-N6-O7-H21 179°; C4-C5-Si8-C9 119° | 1.16
3: C1-C2-C4-C5 168°; C2-C4-C5-N6 -10°; C5-N6-O7-H21 -180°; C4-C5-Si8-C9 -119° | 1.23
4: C1-C2-C4-C5 -67°; C2-C4-C5-N6 85°; C5-N6-O7-H21 -178°; C4-C5-Si8-C9 -119° | 2.11

## CC(C)C/C(=N\O)[Si](C)(C)C

1: C1-C2-C4-C5 -175°; C2-C4-C5-N6 -108°; C5-N6-O7-H21 -178°; C4-C5-Si8-C9 -93° | 0.00
2: C1-C2-C4-C5 -61°; C2-C4-C5-N6 -71°; C5-N6-O7-H21 -178°; C4-C5-Si8-C9 -58° | 0.27
3: C1-C2-C4-C5 62°; C2-C4-C5-N6 77°; C5-N6-O7-H21 178°; C4-C5-Si8-C9 -122° | 0.51
4: C1-C2-C4-C5 -58°; C2-C4-C5-N6 94°; C5-N6-O7-H21 177°; C4-C5-Si8-C9 -10° | 2.00

## CC(C)C/C(=N/O)c1ccc(Cl)cc1

1: C1-C2-C4-C5 60°; C2-C4-C5-N6 -119°; C5-N6-O7-H24 177°; C4-C5-C8-C9 -129° | 0.00
2: C1-C2-C4-C5 173°; C2-C4-C5-N6 -96°; C5-N6-O7-H24 176°; C4-C5-C8-C9 -132° | 1.42
3: C1-C2-C4-C5 55°; C2-C4-C5-N6 -107°; C5-N6-O7-H24 176°; C4-C5-C8-C9 -129° | 1.51
4: C1-C2-C4-C5 64°; C2-C4-C5-N6 46°; C5-N6-O7-H24 176°; C4-C5-C8-C9 -129° | 2.03